Calculated conformers (isolated molecules, atoms numbered as in the SMILES, hydrogens last, machine-learned potential, ±0.4 kJ/mol)

C=CN(C)C[C@H](C)[C@H]1S[C@H](N)C[C@@H]1C(C)=O:

| conformer | shape | energy above the lowest (kJ/mol) |
| --- | --- | --- |
| 1 | C1-C2-N3-C4 -138°; C2-N3-C5-C6 73°; N3-C5-C6-C7 -169°; C5-C6-C8-S9 177°; S9-C10-N11-H31 -51° | 0.0 |
| 2 | C1-C2-N3-C4 -5°; C2-N3-C5-C6 91°; N3-C5-C6-C7 -61°; C5-C6-C8-S9 64°; S9-C10-N11-H31 -51° | 7.4 |
| 3 | C1-C2-N3-C4 10°; C2-N3-C5-C6 76°; N3-C5-C6-C7 -179°; C5-C6-C8-S9 59°; S9-C10-N11-H31 -51° | 10.2 |
| 4 | C1-C2-N3-C4 150°; C2-N3-C5-C6 -82°; N3-C5-C6-C7 -65°; C5-C6-C8-S9 65°; S9-C10-N11-H31 -51° | 11.6 |
| 5 | C1-C2-N3-C4 -11°; C2-N3-C5-C6 -75°; N3-C5-C6-C7 -65°; C5-C6-C8-S9 61°; S9-C10-N11-H31 68° | 13.3 |

C=CN(C)C[C@H](C)[C@H]1S[C@@H](N)C[C@H]1C(C)=O:

| conformer | shape | energy above the lowest (kJ/mol) |
| --- | --- | --- |
| 1 | C1-C2-N3-C4 -155°; C2-N3-C5-C6 83°; N3-C5-C6-C7 -175°; C5-C6-C8-S9 65°; S9-C10-N11-H31 -64° | 0.0 |
| 2 | C1-C2-N3-C4 9°; C2-N3-C5-C6 140°; N3-C5-C6-C7 -65°; C5-C6-C8-S9 58°; S9-C10-N11-H31 -67° | 11.3 |
| 3 | C1-C2-N3-C4 -152°; C2-N3-C5-C6 84°; N3-C5-C6-C7 -175°; C5-C6-C8-S9 57°; S9-C10-N11-H31 -67° | 13.0 |
| 4 | C1-C2-N3-C4 -5°; C2-N3-C5-C6 90°; N3-C5-C6-C7 -59°; C5-C6-C8-S9 75°; S9-C10-N11-H31 59°; hydrogen bond N11-H···O16 2.10 Å | 14.0 |
| 5 | C1-C2-N3-C4 -9°; C2-N3-C5-C6 -88°; N3-C5-C6-C7 -66°; C5-C6-C8-S9 153°; S9-C10-N11-H31 -64° | 17.8 |

C=CO[C@H](/C=C/C)Oc1ccccc1:

| conformer | shape | energy above the lowest (kJ/mol) |
| --- | --- | --- |
| 1 | C1-C2-O3-C4 -176°; C2-O3-C4-C5 61°; O3-C4-C5-C6 -134°; O3-C4-O8-C9 -74°; C4-O8-C9-C10 17° | 0.0 |
| 2 | C1-C2-O3-C4 -177°; C2-O3-C4-C5 68°; O3-C4-C5-C6 15°; O3-C4-O8-C9 -72°; C4-O8-C9-C10 -168° | 0.6 |
| 3 | C1-C2-O3-C4 -6°; C2-O3-C4-C5 -164°; O3-C4-C5-C6 -124°; O3-C4-O8-C9 -144°; C4-O8-C9-C10 -26° | 1.8 |
| 4 | C1-C2-O3-C4 -164°; C2-O3-C4-C5 64°; O3-C4-C5-C6 112°; O3-C4-O8-C9 -73°; C4-O8-C9-C10 -166° | 2.7 |
| 5 | C1-C2-O3-C4 6°; C2-O3-C4-C5 -87°; O3-C4-C5-C6 -127°; O3-C4-O8-C9 -77°; C4-O8-C9-C10 -170° | 4.9 |

C=CO[C@H](/C=C\C)Oc1ccccc1:

| conformer | shape | energy above the lowest (kJ/mol) |
| --- | --- | --- |
| 1 | C1-C2-O3-C4 -170°; C2-O3-C4-C5 56°; O3-C4-C5-C6 60°; O3-C4-O8-C9 -70°; C4-O8-C9-C10 10° | 0.0 |
| 2 | C1-C2-O3-C4 6°; C2-O3-C4-C5 -86°; O3-C4-C5-C6 131°; O3-C4-O8-C9 -77°; C4-O8-C9-C10 -169° | 0.5 |
| 3 | C1-C2-O3-C4 -5°; C2-O3-C4-C5 -168°; O3-C4-C5-C6 114°; O3-C4-O8-C9 -146°; C4-O8-C9-C10 156° | 1.9 |
| 4 | C1-C2-O3-C4 -172°; C2-O3-C4-C5 -172°; O3-C4-C5-C6 179°; O3-C4-O8-C9 76°; C4-O8-C9-C10 150° | 2.7 |

O=C(O)CNS(=O)(=O)CC(=O)O:

| conformer | shape | energy above the lowest (kJ/mol) |
| --- | --- | --- |
| 1 | O1-C2-O3-H13 -3°; O1-C2-C4-N5 4°; C2-C4-N5-S6 97°; C4-N5-S6-O7 47°; N5-S6-C9-C10 85° | 0.0 |
| 2 | O1-C2-O3-H13 -1°; O1-C2-C4-N5 -5°; C2-C4-N5-S6 83°; C4-N5-S6-O7 154°; N5-S6-C9-C10 -73° | 4.8 |
| 3 | O1-C2-O3-H13 0°; O1-C2-C4-N5 0°; C2-C4-N5-S6 -134°; C4-N5-S6-O7 146°; N5-S6-C9-C10 66° | 5.1 |
| 4 | O1-C2-O3-H13 -1°; O1-C2-C4-N5 -12°; C2-C4-N5-S6 167°; C4-N5-S6-O7 -88°; N5-S6-C9-C10 64°; hydrogen bond N5-H···O11 2.25 Å | 13.0 |
| 5 | O1-C2-O3-H13 1°; O1-C2-C4-N5 14°; C2-C4-N5-S6 -160°; C4-N5-S6-O7 95°; N5-S6-C9-C10 -76° | 16.5 |

O=C(O[C@H]1CC[C@H]2[C@H]3CCC[C@H]3[C@@H]2C1)C1CCC1:

| conformer | shape | energy above the lowest (kJ/mol) |
| --- | --- | --- |
| 1 | O1-C2-O3-C4 -3°; C2-O3-C4-C5 157°; O1-C2-C15-C16 -6°; O3 on C4 axial; C8 on C7 equatorial; C12 on C13 equatorial | 0.0 |
| 2 | O1-C2-O3-C4 1°; C2-O3-C4-C5 151°; O1-C2-C15-C16 19°; O3 on C4 axial; C8 on C7 equatorial; C12 on C13 equatorial | 0.0 |
| 3 | O1-C2-O3-C4 -3°; C2-O3-C4-C5 159°; O1-C2-C15-C16 2°; O3 on C4 axial; C8 on C7 equatorial; C12 on C13 equatorial | 0.3 |
| 4 | O1-C2-O3-C4 -6°; C2-O3-C4-C5 158°; O1-C2-C15-C16 -153°; O3 on C4 axial; C8 on C7 equatorial; C12 on C13 equatorial | 0.8 |
| 5 | O1-C2-O3-C4 2°; C2-O3-C4-C5 81°; O1-C2-C15-C16 -117°; O3 on C4 axial; C8 on C7 equatorial; C12 on C13 equatorial | 1.3 |